**Calculated enthalpies of isomers (gas phase, 298.15 K)**

**C5H3F6NO2 (±1 kJ/mol)**

isomer                                 relative enthalpy (kJ/mol)
O=C1N[C@@H](OC(F)(F)F)[C@@H]1C(F)(F)F  0.0
O=C1N[C@@H](OC(F)(F)F)[C@H]1C(F)(F)F   9.6

**C9H10N2 (±2 kJ/mol)**

isomer                        relative enthalpy (kJ/mol)
CNc1ccc2cc[nH]c2c1            0.0
CN(CC#N)c1ccccc1              68.5
c1ncc2c(n1)[C@@H]1CCC[C@H]21  102.5
C#C[C@@H]1CCCc2[nH]cnc21      145.4

**C14H13F3N4O2S (±1.4 kJ/mol)**

isomer                                                                relative enthalpy (kJ/mol)
C#CC(F)(F)[C@@H]1C[C@@H](C#N)S[C@@]1(F)C[C@@H](Cn1cccn1)[N+](=O)[O-]  0.0
C#CC(F)(F)[C@@H]1C[C@@H](C#N)S[C@@]1(F)C[C@H](Cn1cccn1)[N+](=O)[O-]   1.2
C#CC(F)(F)[C@@H]1C[C@@H](C#N)S[C@]1(F)C[C@H](Cn1cccn1)[N+](=O)[O-]    7.2
C#CC(F)(F)[C@@H]1C[C@@H](C#N)S[C@]1(F)C[C@@H](Cn1cccn1)[N+](=O)[O-]   7.6

**C13H13FO2S (±1.1 kJ/mol)**

isomer                               relative enthalpy (kJ/mol)
C=C[C@@H](S/C=C\OC(C)=O)c1ccc(F)cc1  0.0
C=C[C@@H](S/C=C/OC(C)=O)c1ccc(F)cc1  2.9